# Computed conformers (gas phase, atoms numbered as in the SMILES, hydrogens last, machine-learned potential, ±0.4 kJ/mol)

## CC(=O)N[C@@H]1CC[C@@H](/N=C/[C@H]2CC[C@H]3SCCC[C@H]23)O1

{"conformer": "1", "shape": "C1-C2-N4-C5 -174°; C2-N4-C5-C6 -79°; C7-C8-N9-C10 115°; N9-C10-C11-C12 127°; C13 on C14 equatorial; C11 on C19 equatorial", "delta_e_kj_per_mol": 0.0}
{"conformer": "2", "shape": "C1-C2-N4-C5 16°; C2-N4-C5-C6 -168°; C7-C8-N9-C10 123°; N9-C10-C11-C12 131°; C13 on C14 equatorial; C11 on C19 equatorial", "delta_e_kj_per_mol": 8.1}
{"conformer": "3", "shape": "C1-C2-N4-C5 -173°; C2-N4-C5-C6 -79°; C7-C8-N9-C10 -128°; N9-C10-C11-C12 -117°; C13 on C14 equatorial; C11 on C19 equatorial", "delta_e_kj_per_mol": 8.1}

## CC(=O)N[C@@H]1CC[C@@H](/N=C\[C@@H]2CC[C@H]3SCCC[C@@H]23)O1

{"conformer": "1", "shape": "C1-C2-N4-C5 -174°; C2-N4-C5-C6 -80°; C7-C8-N9-C10 178°; N9-C10-C11-C12 -117°; C13 on C14 equatorial; C11 on C19 axial", "delta_e_kj_per_mol": 0.0}
{"conformer": "2", "shape": "C1-C2-N4-C5 -168°; C2-N4-C5-C6 -162°; C7-C8-N9-C10 107°; N9-C10-C11-C12 -131°; C13 on C14 equatorial; C11 on C19 axial", "delta_e_kj_per_mol": 1.2}
{"conformer": "3", "shape": "C1-C2-N4-C5 -171°; C2-N4-C5-C6 -79°; C7-C8-N9-C10 -97°; N9-C10-C11-C12 -79°; C13 on C14 axial; C11 on C19 equatorial", "delta_e_kj_per_mol": 12.2}
{"conformer": "4", "shape": "C1-C2-N4-C5 168°; C2-N4-C5-C6 53°; C7-C8-N9-C10 -168°; N9-C10-C11-C12 -153°; C13 on C14 axial; C11 on C19 equatorial", "delta_e_kj_per_mol": 13.5}
{"conformer": "5", "shape": "C1-C2-N4-C5 14°; C2-N4-C5-C6 -178°; C7-C8-N9-C10 115°; N9-C10-C11-C12 -167°; C13 on C14 axial; C11 on C19 equatorial", "delta_e_kj_per_mol": 16.7}

## CC(=O)N[C@@H]1CC[C@H](/N=C/[C@@H]2CC[C@H]3SCCC[C@H]23)O1

{"conformer": "1", "shape": "C1-C2-N4-C5 -180°; C2-N4-C5-C6 -88°; C7-C8-N9-C10 128°; N9-C10-C11-C12 20°; C13 on C14 equatorial; C11 on C19 equatorial; hydrogen bond N4-H···N9 2.25 Å", "delta_e_kj_per_mol": 0.0}
{"conformer": "2", "shape": "C1-C2-N4-C5 178°; C2-N4-C5-C6 -85°; C7-C8-N9-C10 128°; N9-C10-C11-C12 20°; C13 on C14 equatorial; C11 on C19 equatorial; hydrogen bond N4-H···N9 2.26 Å", "delta_e_kj_per_mol": 0.1}
{"conformer": "3", "shape": "C1-C2-N4-C5 170°; C2-N4-C5-C6 52°; C7-C8-N9-C10 -120°; N9-C10-C11-C12 6°; C13 on C14 equatorial; C11 on C19 equatorial", "delta_e_kj_per_mol": 1.8}
{"conformer": "4", "shape": "C1-C2-N4-C5 -171°; C2-N4-C5-C6 -78°; C7-C8-N9-C10 -120°; N9-C10-C11-C12 18°; C13 on C14 equatorial; C11 on C19 equatorial", "delta_e_kj_per_mol": 3.0}
{"conformer": "5", "shape": "C1-C2-N4-C5 173°; C2-N4-C5-C6 -158°; C7-C8-N9-C10 -151°; N9-C10-C11-C12 -10°; C13 on C14 equatorial; C11 on C19 equatorial", "delta_e_kj_per_mol": 3.9}

## CC(=O)N[C@@H]1CC[C@@](/N=C/c2ccccc2)(OCS(N)(=O)=O)C1

{"conformer": "1", "shape": "C1-C2-N4-C5 -178°; C2-N4-C5-C6 -163°; C7-C8-N9-C10 95°; N9-C10-C11-C12 180°; C7-C8-O17-C18 175°; hydrogen bond N20-H···O3 2.06 Å", "delta_e_kj_per_mol": 0.0}
{"conformer": "2", "shape": "C1-C2-N4-C5 -179°; C2-N4-C5-C6 61°; C7-C8-N9-C10 -81°; N9-C10-C11-C12 173°; C7-C8-O17-C18 -66°; hydrogen bond N20-H···N9 2.30 Å", "delta_e_kj_per_mol": 4.2}
{"conformer": "3", "shape": "C1-C2-N4-C5 -178°; C2-N4-C5-C6 -75°; C7-C8-N9-C10 140°; N9-C10-C11-C12 177°; C7-C8-O17-C18 -54°", "delta_e_kj_per_mol": 5.0}
{"conformer": "4", "shape": "C1-C2-N4-C5 -179°; C2-N4-C5-C6 56°; C7-C8-N9-C10 103°; N9-C10-C11-C12 -175°; C7-C8-O17-C18 164°", "delta_e_kj_per_mol": 7.9}
{"conformer": "5", "shape": "C1-C2-N4-C5 177°; C2-N4-C5-C6 -83°; C7-C8-N9-C10 141°; N9-C10-C11-C12 -3°; C7-C8-O17-C18 -51°", "delta_e_kj_per_mol": 8.7}

## CC(=O)N[C@@H]1CC[C@](/N=C/c2ccccc2)(OCS(N)(=O)=O)C1

{"conformer": "1", "shape": "C1-C2-N4-C5 168°; C2-N4-C5-C6 57°; C7-C8-N9-C10 -108°; N9-C10-C11-C12 -1°; C7-C8-O17-C18 -168°; hydrogen bond N20-H···O3 1.89 Å", "delta_e_kj_per_mol": 0.0}
{"conformer": "2", "shape": "C1-C2-N4-C5 170°; C2-N4-C5-C6 52°; C7-C8-N9-C10 36°; N9-C10-C11-C12 -1°; C7-C8-O17-C18 -177°; hydrogen bond N20-H···O3 1.96 Å", "delta_e_kj_per_mol": 5.2}
{"conformer": "3", "shape": "C1-C2-N4-C5 178°; C2-N4-C5-C6 -77°; C7-C8-N9-C10 -107°; N9-C10-C11-C12 -6°; C7-C8-O17-C18 -165°", "delta_e_kj_per_mol": 11.8}
{"conformer": "4", "shape": "C1-C2-N4-C5 19°; C2-N4-C5-C6 173°; C7-C8-N9-C10 -130°; N9-C10-C11-C12 0°; C7-C8-O17-C18 -55°; hydrogen bond N20-H···O3 2.04 Å", "delta_e_kj_per_mol": 12.0}

## CC(=O)N[C@@H]1CC[C@](/N=C\c2ccccc2)(OCS(N)(=O)=O)C1

{"conformer": "1", "shape": "C1-C2-N4-C5 -173°; C2-N4-C5-C6 -76°; C7-C8-N9-C10 52°; N9-C10-C11-C12 -93°; C7-C8-O17-C18 178°; hydrogen bond N4-H···O22 2.02 Å", "delta_e_kj_per_mol": 0.0}
{"conformer": "2", "shape": "C1-C2-N4-C5 178°; C2-N4-C5-C6 -91°; C7-C8-N9-C10 -100°; N9-C10-C11-C12 -139°; C7-C8-O17-C18 -175°; hydrogen bond N4-H···O21 2.03 Å", "delta_e_kj_per_mol": 5.2}
{"conformer": "3", "shape": "C1-C2-N4-C5 -178°; C2-N4-C5-C6 -110°; C7-C8-N9-C10 39°; N9-C10-C11-C12 71°; C7-C8-O17-C18 -178°; hydrogen bond N4-H···O21 2.08 Å", "delta_e_kj_per_mol": 7.3}
{"conformer": "4", "shape": "C1-C2-N4-C5 177°; C2-N4-C5-C6 -76°; C7-C8-N9-C10 84°; N9-C10-C11-C12 -58°; C7-C8-O17-C18 66°; hydrogen bond N4-H···O17 2.17 Å", "delta_e_kj_per_mol": 11.2}
{"conformer": "5", "shape": "C1-C2-N4-C5 179°; C2-N4-C5-C6 65°; C7-C8-N9-C10 -140°; N9-C10-C11-C12 137°; C7-C8-O17-C18 50°; hydrogen bond N20-H···O3 2.11 Å", "delta_e_kj_per_mol": 13.8}